# Conformers (computed, gas phase, atoms numbered as in the SMILES, hydrogens last, machine-learned potential, ±0.4 kJ/mol)

## CCO[C@@H]1C[C@@]2(CN)CC[C@H](C)[C@H](Cc3cn[nH]n3)[C@H]2CS1

conformer: shape | relative energy (kJ/mol)
1: C1-C2-O3-C4 81°; C2-O3-C4-C5 -164°; C5-C6-C7-N8 -66°; C6-C7-N8-H33 -90°; C11-C13-C14-C15 167°; O3 on C4 equatorial; C7 on C6 equatorial; C9 on C6 axial; C13 on C20 equatorial; C5 on C6 equatorial; C7 on C6 axial; C12 on C11 equatorial; C14 on C13 axial; C21 on C20 axial; hydrogen bond N8-H···N19 2.18 Å | 0.00
2: C1-C2-O3-C4 77°; C2-O3-C4-C5 -167°; C5-C6-C7-N8 175°; C6-C7-N8-H33 -76°; C11-C13-C14-C15 57° | 1.67
3: C1-C2-O3-C4 177°; C2-O3-C4-C5 -172°; C5-C6-C7-N8 57°; C6-C7-N8-H33 157°; C11-C13-C14-C15 53°; hydrogen bond N8-H···O3 2.20 Å | 4.84
4: C1-C2-O3-C4 177°; C2-O3-C4-C5 -174°; C5-C6-C7-N8 54°; C6-C7-N8-H33 -58°; C11-C13-C14-C15 60° | 5.41
5: C1-C2-O3-C4 -57°; C2-O3-C4-C5 -65°; C5-C6-C7-N8 -69°; C6-C7-N8-H33 62°; C11-C13-C14-C15 171°; O3 on C4 equatorial; C7 on C6 equatorial; C9 on C6 axial; C13 on C20 equatorial; C5 on C6 equatorial; C7 on C6 axial; C12 on C11 equatorial; C14 on C13 axial; C21 on C20 axial | 14.04

## CCO[C@@H]1C[C@@]2(O)CO[C@H]2C[C@@H]1/C=C\[C@H]1CCCNCC1

1: C1-C2-O3-C4 -82°; C2-O3-C4-C5 -95°; C5-C6-O7-H30 -55°; C11-C12-C13-C14 114°; C13-C14-C15-C16 117°; hydrogen bond O7-H···O3 2.28 Å | 0.00
2: C1-C2-O3-C4 77°; C2-O3-C4-C5 -128°; C5-C6-O7-H30 -50°; C11-C12-C13-C14 151°; C13-C14-C15-C16 116°; hydrogen bond O7-H···O3 2.19 Å | 1.32
3: C1-C2-O3-C4 -171°; C2-O3-C4-C5 -66°; C5-C6-O7-H30 -175°; C11-C12-C13-C14 116°; C13-C14-C15-C16 150° | 6.08
4: C1-C2-O3-C4 -83°; C2-O3-C4-C5 -93°; C5-C6-O7-H30 -56°; C11-C12-C13-C14 109°; C13-C14-C15-C16 -19°; hydrogen bond O7-H···O3 2.29 Å | 12.45
5: C1-C2-O3-C4 176°; C2-O3-C4-C5 -161°; C5-C6-O7-H30 -54°; C11-C12-C13-C14 129°; C13-C14-C15-C16 120° | 13.19

## CCO[C@@H]1C[C@]2(O)CO[C@@H]2C[C@H]1/C=C\[C@@H]1CCCNCC1

1: C1-C2-O3-C4 175°; C2-O3-C4-C5 -84°; C5-C6-O7-H30 172°; C11-C12-C13-C14 -140°; C13-C14-C15-C16 -116° | 0.00
2: C1-C2-O3-C4 169°; C2-O3-C4-C5 -167°; C5-C6-O7-H30 -177°; C11-C12-C13-C14 -126°; C13-C14-C15-C16 58° | 3.74
3: C1-C2-O3-C4 180°; C2-O3-C4-C5 -160°; C5-C6-O7-H30 -49°; C11-C12-C13-C14 -111°; C13-C14-C15-C16 -125° | 5.61
4: C1-C2-O3-C4 179°; C2-O3-C4-C5 -159°; C5-C6-O7-H30 -50°; C11-C12-C13-C14 -92°; C13-C14-C15-C16 -94° | 7.46
5: C1-C2-O3-C4 -82°; C2-O3-C4-C5 -87°; C5-C6-O7-H30 172°; C11-C12-C13-C14 -130°; C13-C14-C15-C16 -114° | 16.15